Calculated heats of reaction (gas phase, 298.15 K, ±2 to 6 kJ/mol):

reaction	type	heat of reaction (kJ/mol)
COC(=O)c1cc(Cl)ccc1C(=O)C1CCCSCC(C(=O)OC)C1 + hydrogen chloride (Cl) → COC(=O)c1ccccc1C(=O)C1CCCSCC(C(=O)OC)C1 + chlorine (ClCl)	reverse of the chlorination of the aromatic ring	108.5
COC(=O)c1ccccc1C(O)C1CCCSCC(C(=O)OC)C1 → COC(=O)c1ccccc1C(=O)C1CCCSCC(C(=O)OC)C1 + hydrogen ([H][H])	reverse of the hydrogenation of the C=O bond	54.7
COC(=O)c1ccc([N+](=O)[O-])cc1C(=O)C1CCCSCC(C(=O)OC)C1 + water (O) → COC(=O)c1ccccc1C(=O)C1CCCSCC(C(=O)OC)C1 + nitric acid (O[N+](=O)[O-])	reverse of the nitration of the aromatic ring with nitric acid	115.7
methanol (CO) + COC(=O)C1CSCCCC(C(=O)c2ccccc2C(=O)O)C1 → COC(=O)c1ccccc1C(=O)C1CCCSCC(C(=O)OC)C1 + water (O)	reverse of the hydrolysis of the C(=O)-O bond	-31.9
CN(C)C1CCC=CO1 + hydrogen chloride (Cl) → CN(C)C1CCCC(Cl)O1	reverse of the loss of hydrogen chloride	-63.4
CN(C)C1(Cl)CCCC(Cl)O1 + hydrogen chloride (Cl) → CN(C)C1CCCC(Cl)O1 + chlorine (ClCl)	reverse of the chlorination of a saturated carbon	139.7
CN(C)C1CC(Cl)CC(Cl)O1 + hydrogen chloride (Cl) → CN(C)C1CCCC(Cl)O1 + chlorine (ClCl)	reverse of the chlorination of a saturated carbon	128.8
CN(C)C1CCCC(O)O1 + hydrogen chloride (Cl) → CN(C)C1CCCC(Cl)O1 + water (O)	reverse of the exchange of chlorine for hydroxyl	-6.8
CC#CCC(=O)C(C)O → CC#CCC(=O)C(C)=O + hydrogen ([H][H])	reverse of the hydrogenation of the C=O bond	82.4
CC#CCC(=O)C(C)(O)O → CC#CCC(=O)C(C)=O + water (O)	reverse of the hydration of the carbonyl group	31.7
CC#CCC + CC(=O)C=O → CC#CCC(=O)C(C)=O + methane (C)	reverse of the exchange of groups with methane	-36.5
CC#CCC(O)(O)C(C)=O → CC#CCC(=O)C(C)=O + water (O)	reverse of the hydration of the carbonyl group	44.0
O=C(C=CCCCCl)CO + hydrogen chloride (Cl) → CCCC=CC(=O)CO + chlorine (ClCl)	reverse of the chlorination of a saturated carbon	118.9
CC=CC(=O)CO + propane (CCC) → CCCC=CC(=O)CO + methane (C)	reverse of the exchange of groups with methane	-10.3
CCCC=CC(CO)=NO + water (O) → CCCC=CC(=O)CO + hydroxylamine (NO)	reverse of the oxime formation	38.4
CCCC(Br)C(Br)C(=O)CO → CCCC=CC(=O)CO + bromine (BrBr)	reverse of the addition of bromine to the C=C bond	102.9
O=[N+]([O-])c1ccc(OCOCOCCCl)cc1 + water (O) → ClCCOCOCOc1ccccc1 + nitric acid (O[N+](=O)[O-])	reverse of the nitration of the aromatic ring with nitric acid	121.2
C=COCOCOc1ccccc1 + hydrogen chloride (Cl) → ClCCOCOCOc1ccccc1	reverse of the loss of hydrogen chloride	-51.5
OCCOCOCOc1ccccc1 + hydrogen chloride (Cl) → ClCCOCOCOc1ccccc1 + water (O)	reverse of the exchange of chlorine for hydroxyl	-21.1
O=[N+]([O-])c1cccc(OCOCOCCCl)c1 + water (O) → ClCCOCOCOc1ccccc1 + nitric acid (O[N+](=O)[O-])	reverse of the nitration of the aromatic ring with nitric acid	123.7
propene (C=CC) + CNC(=O)CC(=O)N=[N+]=[N-] → C=CCNC(=O)CC(=O)N=[N+]=[N-] + methane (C)	reverse of the exchange of groups with methane	-13.4
[N-]=[N+]=NC(=O)CC(=O)NCC(Br)CBr → C=CCNC(=O)CC(=O)N=[N+]=[N-] + bromine (BrBr)	reverse of the addition of bromine to the C=C bond	125.0
C=CCNC(=O)CC(=O)n1ccnn1 → C=CCNC(=O)CC(=O)N=[N+]=[N-] + acetylene (C#C)	reverse of the addition of acetylene to the azide	251.1
C=CCNC(=O)CN=C=O + nitrogen (N#N) → C=CCNC(=O)CC(=O)N=[N+]=[N-]	reverse of the rearrangement of the acyl azide to the isocyanate	225.1